Bond strengths (calculated, gas phase, 298.15 K, ±0.03 eV)

**Brc1cccc(-c2ccco2)c1**

bond: radicals formed, bond dissociation enthalpy (eV)
- C-Br: bromine atom ([Br]) + [c]1cccc(-c2ccco2)c1, 3.560
- C-H: Brc1c[c]cc(-c2ccco2)c1 + hydrogen atom ([H]), 4.894
- C-H: Brc1[c]c(-c2ccco2)ccc1 + hydrogen atom ([H]), 4.947
- C-H: Brc1cc[c]c(-c2ccco2)c1 + hydrogen atom ([H]), 4.963
- C-H: Brc1[c]ccc(-c2ccco2)c1 + hydrogen atom ([H]), 4.964
- C-H: Brc1cccc(-c2[c]cco2)c1 + hydrogen atom ([H]), 5.195
- C-H: Brc1cccc(-c2cc[c]o2)c1 + hydrogen atom ([H]), 5.206
- C-H: Brc1cccc(-c2c[c]co2)c1 + hydrogen atom ([H]), 5.209
- C-C: Brc1c[c]ccc1 + [c]1ccco1, 5.537

**Brc1cccc(Cc2ccccc2)c1**

- C-Br: bromine atom ([Br]) + [c]1cccc(Cc2ccccc2)c1, 3.563
- C-H: Brc1cccc([CH]c2ccccc2)c1 + hydrogen atom ([H]), 3.602
- C-C: [CH2]c1cccc(Br)c1 + phenyl radical ([c]1ccccc1), 3.932
- C-C: Brc1c[c]ccc1 + benzyl radical ([CH2]c1ccccc1), 3.941
- C-H: Brc1cccc(Cc2c[c]ccc2)c1 + hydrogen atom ([H]), 4.881
- C-H: Brc1c[c]cc(Cc2ccccc2)c1 + hydrogen atom ([H]), 4.883
- C-H: Brc1cccc(Cc2[c]cccc2)c1 + hydrogen atom ([H]), 4.885
- C-H: Brc1cccc(Cc2cc[c]cc2)c1 + hydrogen atom ([H]), 4.897
- C-H: Brc1cc[c]c(Cc2ccccc2)c1 + hydrogen atom ([H]), 4.915
- C-H: Brc1[c]c(Cc2ccccc2)ccc1 + hydrogen atom ([H]), 4.940
- C-H: Brc1[c]ccc(Cc2ccccc2)c1 + hydrogen atom ([H]), 4.956

**C#Cc1cccc(-c2ccccc2)c1**

- C-H: C#Cc1cccc(-c2[c]cccc2)c1 + hydrogen atom ([H]), 4.884
- C-H: C#Cc1cccc(-c2c[c]ccc2)c1 + hydrogen atom ([H]), 4.884
- C-H: C#Cc1cc[c]c(-c2ccccc2)c1 + hydrogen atom ([H]), 4.893
- C-H: C#Cc1c[c]cc(-c2ccccc2)c1 + hydrogen atom ([H]), 4.894
- C-H: C#Cc1cccc(-c2cc[c]cc2)c1 + hydrogen atom ([H]), 4.900
- C-H: C#Cc1[c]c(-c2ccccc2)ccc1 + hydrogen atom ([H]), 4.936
- C-H: C#Cc1[c]ccc(-c2ccccc2)c1 + hydrogen atom ([H]), 4.956
- C-C: C#Cc1c[c]ccc1 + phenyl radical ([c]1ccccc1), 5.123
- C-H: [C]#Cc1cccc(-c2ccccc2)c1 + hydrogen atom ([H]), 5.668
- C-C: [C]#C + [c]1cccc(-c2ccccc2)c1, 6.056